# Calculated geometry (gas phase, Å, at the energy minimum)

22
C8H9F3O2
H -1.0542 -2.6613 0.6944
C -0.3145 -1.9520 1.0341
C 3.1856 -1.3068 -0.4856
H 2.9809 -0.6632 -1.3418
C -1.9945 1.0243 -0.5463
H -0.0569 0.2187 1.1916
C 2.0714 -1.1841 0.5175
F -1.3811 4.1528 0.7385
H 4.1302 -1.0310 -0.0286
C -1.8522 3.2988 -0.1464
H 3.2355 -2.3312 -0.8564
H 0.6096 -1.8446 -0.9897
O 2.2668 -0.8456 1.6664
C -0.4039 -0.5537 0.5213
H -1.8803 -0.9614 -1.0577
H 0.0539 -2.0783 2.0406
C 0.7000 -1.4860 0.0257
F -1.3135 3.5724 -1.3358
C -1.4713 -0.1893 -0.4195
O -1.5532 2.0561 0.2735
H -2.7895 1.2750 -1.2306
F -3.1687 3.4904 -0.2651
SMILES: CC(=O)[C@H]1C[C@@H]1/C=C\OC(F)(F)F